Geometry and vibrations (computed, isolated molecules, Å, at the energy minimum)

**O=C(CO)/N=C/Br, C3H4BrNO2**

11
C3H4BrNO2
O 1.22 0.55 -0.81
C 0.23 0.04 -0.36
C -1.16 0.51 -0.71
O -1.11 1.66 -1.50
N 0.24 -1.10 0.49
C 1.09 -1.07 1.42
Br 1.28 -2.52 2.60
H -1.66 -0.32 -1.23
H -1.71 0.70 0.21
H -0.18 1.80 -1.74
H 1.77 -0.25 1.63

Frequencies (harmonic, cm-1): 66, 98, 132, 171, 243, 298, 362, 480, 562, 669, 783, 886, 954, 1036, 1119, 1188, 1255, 1312, 1324, 1462, 1493, 1655, 1770, 3026, 3062, 3131, 3757
Zero-point energy: 193.2 kJ/mol
Entropy at 298.15 K (vibrations below 60 cm^-1 counted as 60): 377.6 J/(mol K)
Rotational constants (GHz): 8.549, 0.557, 0.531

**O=C(CO)/N=C\C(F)F, C4H5F2NO2**

14
C4H5F2NO2
O -0.27 1.74 -0.28
C -0.25 0.79 0.47
C -1.50 0.26 1.13
O -2.63 0.96 0.69
N 0.94 0.18 0.89
C 1.65 -0.49 0.08
C 1.28 -0.79 -1.36
F 2.04 -1.83 -1.78
F -0.02 -1.16 -1.43
H -1.38 0.35 2.21
H -1.59 -0.80 0.89
H -2.31 1.65 0.10
H 2.60 -0.90 0.42
H 1.44 0.05 -2.02

Frequencies (harmonic, cm-1): 36, 65, 82, 134, 207, 265, 315, 357, 414, 516, 538, 595, 678, 696, 847, 924, 1028, 1051, 1115, 1142, 1158, 1185, 1264, 1316, 1355, 1396, 1415, 1465, 1497, 1741, 1766, 3031, 3067, 3112, 3148, 3745
Zero-point energy: 255.2 kJ/mol
Entropy at 298.15 K (vibrations below 60 cm^-1 counted as 60): 399.5 J/(mol K)
Rotational constants (GHz): 3.439, 0.941, 0.867

**O=C(CO)/N=C/CCl, C4H6ClNO2**

14
C4H6ClNO2
O 0.96 -1.41 -1.08
C 0.02 -0.69 -0.85
C -1.38 -1.03 -1.31
O -1.42 -2.30 -1.88
N 0.13 0.56 -0.22
C 0.78 0.59 0.87
C 1.01 1.88 1.58
Cl 0.40 1.75 3.25
H -2.05 -0.97 -0.44
H -1.69 -0.26 -2.01
H -0.51 -2.61 -1.94
H 1.20 -0.31 1.32
H 2.07 2.11 1.65
H 0.48 2.69 1.08

Frequencies (harmonic, cm-1): 33, 71, 97, 137, 173, 302, 327, 355, 393, 489, 596, 687, 770, 881, 906, 1014, 1037, 1090, 1128, 1200, 1216, 1257, 1283, 1319, 1392, 1465, 1479, 1494, 1710, 1766, 3027, 3061, 3085, 3093, 3175, 3748
Zero-point energy: 270.7 kJ/mol
Entropy at 298.15 K (vibrations below 60 cm^-1 counted as 60): 397.1 J/(mol K)
Rotational constants (GHz): 4.995, 0.601, 0.573

**O=C(CO)/N=C\c1ccc(F)cc1, C9H8FNO2**

21
C9H8FNO2
O 1.73 -0.30 2.47
C 0.54 -0.43 2.26
C -0.45 0.61 2.75
O 0.21 1.68 3.34
N -0.03 -1.55 1.70
C -0.33 -1.71 0.47
C -0.13 -0.80 -0.67
C -0.86 -1.06 -1.83
C -0.76 -0.24 -2.94
C 0.10 0.83 -2.88
F 0.21 1.63 -3.95
C 0.86 1.11 -1.76
C 0.75 0.29 -0.65
H -1.05 0.94 1.90
H -1.13 0.12 3.46
H 1.15 1.43 3.37
H -0.83 -2.64 0.22
H -1.53 -1.92 -1.85
H -1.33 -0.43 -3.84
H 1.54 1.96 -1.77
H 1.37 0.49 0.21

Frequencies (harmonic, cm-1): 26, 41, 93, 103, 139, 193, 234, 307, 370, 387, 416, 423, 427, 507, 546, 558, 632, 648, 670, 729, 796, 833, 846, 864, 876, 960, 986, 990, 1032, 1042, 1115, 1126, 1181, 1186, 1230, 1259, 1280, 1314, 1327, 1335, 1422, 1456, 1470, 1498, 1554, 1637, 1654, 1722, 1749, 3022, 3058, 3108, 3185, 3216, 3222, 3229, 3719
Zero-point energy: 412.4 kJ/mol
Entropy at 298.15 K (vibrations below 60 cm^-1 counted as 60): 447.2 J/(mol K)
Rotational constants (GHz): 1.594, 0.423, 0.370

**O=C(CO)/N=C\c1ccco1, C7H7NO3**

18
C7H7NO3
O 1.82 0.06 -1.76
C 1.37 -0.80 -1.04
C 0.42 -1.85 -1.57
O 0.05 -1.56 -2.88
N 1.76 -0.98 0.28
C 1.16 -0.41 1.25
C 0.04 0.50 1.17
C -0.65 1.12 0.16
C -1.66 1.90 0.79
C -1.52 1.70 2.13
O -0.50 0.86 2.38
H -0.46 -1.88 -0.92
H 0.91 -2.82 -1.50
H 0.65 -0.85 -3.17
H 1.50 -0.62 2.26
H -0.44 1.06 -0.89
H -2.40 2.52 0.31
H -2.05 2.07 2.99

Frequencies (harmonic, cm-1): 40, 47, 95, 141, 159, 228, 276, 359, 412, 479, 541, 604, 612, 631, 684, 771, 777, 845, 871, 900, 902, 962, 978, 1040, 1054, 1115, 1117, 1177, 1185, 1239, 1257, 1282, 1316, 1401, 1446, 1464, 1497, 1512, 1612, 1701, 1755, 3025, 3062, 3142, 3265, 3275, 3293, 3725
Zero-point energy: 354.5 kJ/mol
Entropy at 298.15 K (vibrations below 60 cm^-1 counted as 60): 415.3 J/(mol K)
Rotational constants (GHz): 2.258, 0.695, 0.606